## Conformers (calculated, isolated molecules, atoms numbered as in the SMILES, hydrogens last, ±0.004 eV)

### O=C1[C@@H]([N+](=O)[O-])CC[C@H]1c1ccc(F)cc1

conformer	shape	ΔE (eV)
1	C2-C3-N4-O5 44°; C8-C9-C10-C11 -113°	0.000
2	C2-C3-N4-O5 -111°; C8-C9-C10-C11 -90°	0.039
3	C2-C3-N4-O5 50°; C8-C9-C10-C11 4°	0.056
4	C2-C3-N4-O5 69°; C8-C9-C10-C11 -177°	0.064

### CC(=O)c1nc(F)co1

conformer	shape	ΔE (eV)
1	C1-C2-C4-N5 0°	0.000
2	C1-C2-C4-N5 -179°	0.103

13
CC(=O)c1nc(F)co1 conformer 1, 0.000 eV
C -1.789 1.390 0.052
C -1.001 0.514 -0.875
O -1.248 0.365 -2.049
C 0.152 -0.196 -0.262
N 0.540 -0.129 0.979
C 1.622 -0.949 1.014
F 2.293 -1.138 2.129
C 1.861 -1.491 -0.204
O 0.903 -1.000 -1.037
H -1.144 2.157 0.476
H -2.604 1.843 -0.502
H -2.172 0.803 0.885
H 2.587 -2.168 -0.606

13
CC(=O)c1nc(F)co1 conformer 2, 0.103 eV
C 0.898 0.412 -1.982
C 0.048 1.107 -0.956
O -0.364 2.236 -1.076
C -0.286 0.326 0.268
N -1.012 0.693 1.281
C -0.983 -0.390 2.097
F -1.623 -0.387 3.245
C -0.243 -1.392 1.566
O 0.216 -0.928 0.369
H 0.398 -0.489 -2.335
H 1.074 1.093 -2.808
H 1.844 0.102 -1.540
H 0.033 -2.382 1.871

### N#CCCc1nnc(S(=O)(=O)c2ccc(S(N)(=O)=O)c(NN)c2)s1

conformer	shape	ΔE (eV)
1	C2-C3-C4-C5 -59°; C3-C4-C5-N6 -72°; N7-C8-S9-O10 -172°; C8-S9-C12-C13 -101°; C14-C15-S16-N17 -114°; hydrogen bond N21-H···O19 2.06 Å; hydrogen bond N22-H···N1 2.25 Å	0.000
2	C2-C3-C4-C5 179°; C3-C4-C5-N6 -6°; N7-C8-S9-O10 46°; C8-S9-C12-C13 84°; C14-C15-S16-N17 109°; hydrogen bond N21-H···O19 2.00 Å	0.145
3	C2-C3-C4-C5 -179°; C3-C4-C5-N6 -3°; N7-C8-S9-O10 52°; C8-S9-C12-C13 -90°; C14-C15-S16-N17 -106°; hydrogen bond N21-H···O18 2.00 Å	0.187
4	C2-C3-C4-C5 -180°; C3-C4-C5-N6 0°; N7-C8-S9-O10 51°; C8-S9-C12-C13 -93°; C14-C15-S16-N17 107°; hydrogen bond N21-H···O19 2.01 Å	0.194
5	C2-C3-C4-C5 -179°; C3-C4-C5-N6 -3°; N7-C8-S9-O10 179°; C8-S9-C12-C13 -87°; C14-C15-S16-N17 -25°; hydrogen bond N21-H···O18 1.99 Å	0.259

### C[C@H]1CCC[C@H](N)CC[C@H]1S

conformer	shape	ΔE (eV)
1	C5-C6-N7-H23 176°; C9-C10-S11-H30 -165°	0.000
2	C5-C6-N7-H23 178°; C9-C10-S11-H30 -68°	0.003
3	C5-C6-N7-H23 53°; C9-C10-S11-H30 -178°	0.036
4	C5-C6-N7-H23 178°; C9-C10-S11-H30 -159°	0.037
5	C5-C6-N7-H23 57°; C9-C10-S11-H30 -166°	0.056

### C[C@H]1CCC[C@H](N)CC[C@@H]1S

conformer	shape	ΔE (eV)
1	C5-C6-N7-H23 -176°; C9-C10-S11-H30 -63°	0.000
2	C5-C6-N7-H23 55°; C9-C10-S11-H30 -60°	0.034
3	C5-C6-N7-H23 -176°; C9-C10-S11-H30 -61°	0.060
4	C5-C6-N7-H23 -62°; C9-C10-S11-H30 54°	0.111
5	C5-C6-N7-H23 53°; C9-C10-S11-H30 46°	0.141

### C[C@H]1CCC[C@@H](N)CC[C@@H]1S

conformer	shape	ΔE (eV)
1	C5-C6-N7-H23 -55°; C9-C10-S11-H30 46°	0.000
2	C5-C6-N7-H23 -53°; C9-C10-S11-H30 -58°	0.005
3	C5-C6-N7-H23 -51°; C9-C10-S11-H30 -62°	0.009
4	C5-C6-N7-H23 -170°; C9-C10-S11-H30 56°	0.014
5	C5-C6-N7-H23 -170°; C9-C10-S11-H30 176°	0.032